**Conformers of C=C[C@H]1CC[C@@H](OC(F)(F)F)[C@H](B(O)O)C1, computed (gas phase, atoms numbered as in the SMILES, hydrogens last, machine-learned potential, ±0.004 eV)**

{"conformer": "1", "shape": "C1-C2-C3-C4 119°; C5-C6-O7-C8 -131°; C6-O7-C8-F9 63°; C6-C12-B13-O14 -159°; C12-B13-O14-H27 -176°; C2 on C3 equatorial; O7 on C6 axial; B13 on C12 axial", "delta_e_ev": 0.000}
{"conformer": "2", "shape": "C1-C2-C3-C4 -123°; C5-C6-O7-C8 -132°; C6-O7-C8-F9 -178°; C6-C12-B13-O14 -159°; C12-B13-O14-H27 -177°; C2 on C3 equatorial; O7 on C6 axial; B13 on C12 axial", "delta_e_ev": 0.020}
{"conformer": "3", "shape": "C1-C2-C3-C4 119°; C5-C6-O7-C8 -98°; C6-O7-C8-F9 -63°; C6-C12-B13-O14 -123°; C12-B13-O14-H27 1°; C2 on C3 axial; O7 on C6 equatorial; B13 on C12 equatorial; hydrogen bond O15-H···O7 2.18 Å", "delta_e_ev": 0.056}
{"conformer": "4", "shape": "C1-C2-C3-C4 118°; C5-C6-O7-C8 -96°; C6-O7-C8-F9 176°; C6-C12-B13-O14 134°; C12-B13-O14-H27 178°; C2 on C3 axial; O7 on C6 equatorial; B13 on C12 equatorial", "delta_e_ev": 0.069}